**Bonds broken and formed (computed, isolated molecules, 298.15 K, bond dissociation enthalpies in kcal/mol, from a machine-learned potential, ±0.5 kcal/mol)**

CS(=O)(=O)COCC#N + N (ammonia) → CS(=O)(=O)CN + N#CCO: ΔH -1.8 kcal/mol
  broken: C-O in CS(=O)(=O)COCC#N 88.3, N-H in N (ammonia) 107.2
  formed: C-N in CS(=O)(=O)CN 90.0, O-H in N#CCO 107.3

NC(=O)CCCC(=O)O + O (water) → NC(=O)C(O)CCC(=O)O + [H][H] (hydrogen): ΔH 15.8 kcal/mol
  broken: C-H in NC(=O)CCCC(=O)O 94.7, O-H in O (water) 118.6
  formed: C-O in NC(=O)C(O)CCC(=O)O 93.4, H-H in [H][H] (hydrogen) 104.1